## Heats of reaction (calculated, gas phase, 298.15 K, ±3 kJ/mol)

reaction: ΔH (kJ/mol) | Gibbs energy of reaction (kJ/mol)
N#Cc1ccnnc1 + O[N+](=O)[O-] = N#Cc1cnnc([N+](=O)[O-])c1 + O: -95 | -90
N#Cc1ccnnc1 + ClCl = N#Cc1cnncc1Cl + Cl: -112 | -110
N#Cc1ccnnc1 + O[N+](=O)[O-] = N#Cc1ccnnc1[N+](=O)[O-] + O: -82 | -77
N#Cc1ccnnc1 + O = NC(=O)c1ccnnc1: -83 | -37
N#Cc1ccnnc1 + ClCl = N#Cc1cnnc(Cl)c1 + Cl: -117 | -115
N#Cc1ccnnc1 + C = C#N + Cc1ccnnc1: 16 | 12
N#Cc1ccsc1N + ClCl = N#Cc1cc(Cl)sc1N + Cl: -101 | -100
N#Cc1ccsc1N + O[N+](=O)[O-] = N#Cc1c([N+](=O)[O-])csc1N + O: -104 | -98
N#Cc1ccsc1N + O = NC(=O)c1ccsc1N: -88 | -39
N#Cc1ccsc1N + ClCl = N#Cc1c(Cl)csc1N + Cl: -110 | -109
N#Cc1ccsc1N + O[N+](=O)[O-] = N#Cc1cc([N+](=O)[O-])sc1N + O: -109 | -104
N#Cc1ccsc1N + C = C#N + Cc1ccsc1N: 51 | 45
N#Cc1cn[nH]c1 + ClCl = N#Cc1c[nH]nc1Cl + Cl: -108 | -106
N#Cc1cn[nH]c1 + C = C#N + Cc1cn[nH]c1: 40 | 36
N#Cc1cn[nH]c1 + O[N+](=O)[O-] = N#Cc1cn[nH]c1[N+](=O)[O-] + O: -88 | -82
N#Cc1cn[nH]c1 + ClCl = N#Cc1cn[nH]c1Cl + Cl: -103 | -102
N#Cc1cn[nH]c1 + O[N+](=O)[O-] = N#Cc1c[nH]nc1[N+](=O)[O-] + O: -87 | -82
N#Cc1cn[nH]c1 + O = NC(=O)c1cn[nH]c1: -77 | -31
N#Cc1cn[nH]n1 + O = NC(=O)c1cn[nH]n1: -96 | -50
N#Cc1cn[nH]n1 + ClCl = N#Cc1n[nH]nc1Cl + Cl: -102 | -100
N#Cc1cn[nH]n1 + C = C#N + Cc1cn[nH]n1: 16 | 12
N#Cc1cn[nH]n1 + O[N+](=O)[O-] = N#Cc1n[nH]nc1[N+](=O)[O-] + O: -75 | -70
N#Cc1cncnn1 + ClCl = N#Cc1nncnc1Cl + Cl: -119 | -117
N#Cc1cncnn1 + O[N+](=O)[O-] = N#Cc1nncnc1[N+](=O)[O-] + O: -77 | -72
N#Cc1cncnn1 + C = C#N + Cc1cncnn1: 1 | -4
N#Cc1cncnn1 + O = NC(=O)c1cncnn1: -112 | -64
N#Cc1cncnn1 + O[N+](=O)[O-] = N#Cc1cnc([N+](=O)[O-])nn1 + O: -77 | -73
N#Cc1cncnn1 + ClCl = N#Cc1cnc(Cl)nn1 + Cl: -115 | -113
N#Cc1cnncn1 + O[N+](=O)[O-] = N#Cc1cnnc([N+](=O)[O-])n1 + O: -77 | -72
N#Cc1cnncn1 + ClCl = N#Cc1ncnnc1Cl + Cl: -112 | -109
N#Cc1cnncn1 + O = NC(=O)c1cnncn1: -110 | -62
N#Cc1cnncn1 + O[N+](=O)[O-] = N#Cc1ncnnc1[N+](=O)[O-] + O: -73 | -68
N#Cc1cnncn1 + C = C#N + Cc1cnncn1: -4 | -8
N#Cc1cnncn1 + ClCl = N#Cc1cnnc(Cl)n1 + Cl: -114 | -112